# Conformers (calculated, gas phase, atoms numbered as in the SMILES, hydrogens last, from a machine-learned potential, ±0.1 kcal/mol)

## C1CC[C@]23OCN[C@@H]2NCCC[C@@H]3C1

conformer: shape, ΔE (kcal/mol)
- 1: O5 on C4 axial; C8 on C4 equatorial; C12 on C13 axial, 0.00
- 2: differs in other angles, 4.19
- 3: differs in other angles, 5.42
- 4: differs in other angles, 7.65
- 5: differs in other angles, 8.29

## OCOc1ncns1

- 1: H9-O1-C2-O3 73°; O1-C2-O3-C4 -66°; C2-O3-C4-N5 4°; hydrogen bond O1-H···N5 2.19 Å, 0.00
- 2: H9-O1-C2-O3 -69°; O1-C2-O3-C4 -78°; C2-O3-C4-N5 -12°, 3.57
- 3: H9-O1-C2-O3 71°; O1-C2-O3-C4 180°; C2-O3-C4-N5 0°, 3.77
- 4: H9-O1-C2-O3 -67°; O1-C2-O3-C4 -65°; C2-O3-C4-N5 -162°, 4.75
- 5: H9-O1-C2-O3 -79°; O1-C2-O3-C4 77°; C2-O3-C4-N5 -174°, 6.31

## O=S(=O)(NB(O)O)c1cnn[nH]1

- 1: O1-S2-N4-B5 19°; S2-N4-B5-O6 -6°; N4-B5-O6-H14 -6°; N4-B5-O7-H15 177°; O1-S2-C8-C9 -43°; hydrogen bond O6-H···O1 1.95 Å, 0.00
- 2: O1-S2-N4-B5 23°; S2-N4-B5-O6 171°; N4-B5-O6-H14 -4°; N4-B5-O7-H15 -10°; O1-S2-C8-C9 150°; hydrogen bond O7-H···O1 1.93 Å, 4.61
- 3: O1-S2-N4-B5 -41°; S2-N4-B5-O6 173°; N4-B5-O6-H14 175°; N4-B5-O7-H15 175°; O1-S2-C8-C9 -143°, 5.29
- 4: O1-S2-N4-B5 177°; S2-N4-B5-O6 -174°; N4-B5-O6-H14 -177°; N4-B5-O7-H15 -177°; O1-S2-C8-C9 -168°, 6.27